Bonds broken and formed (computed, isolated molecules, 298.15 K, bond dissociation enthalpies in kcal/mol, ±0.5 kcal/mol)

NCc1ccc(Br)s1 + Cl -> NCc1cc(Cl)c(Br)s1 + [H][H]; broken C-H in NCc1ccc(Br)s1 116.6, Cl-H in Cl 103.0; formed C-Cl in NCc1cc(Cl)c(Br)s1 98.6, H-H in [H][H] 104.1; ΔH 219.6 - 202.7 = 16.9 kcal/mol

NCc1ccc(CN)s1 + N -> NCN + NCc1cccs1; broken C-C in NCc1ccc(CN)s1 100.0, N-H in N 107.2; formed C-N in NCN 81.9, C-H in NCc1cccs1 117.3; ΔH 207.2 - 199.2 = 8.0 kcal/mol

NCc1ccc(S)s1 + Cl -> NCl + Cc1ccc(S)s1; broken N-C in NCc1ccc(S)s1 70.2, Cl-H in Cl 103.0; formed N-Cl in NCl 61.3, C-H in Cc1ccc(S)s1 86.6; ΔH 173.2 - 147.9 = 25.3 kcal/mol